Conformers (calculated, gas phase, atoms numbered as in the SMILES, hydrogens last, ±0.004 eV)

CC(C)[C@@]1(Sc2cnc[nH]2)[C@@H](CN)C[C@H]2CCO[C@]21C(F)F

| conformer | shape | energy above the lowest (eV) |
| --- | --- | --- |
| 1 | C1-C2-C4-S5 -57°; C2-C4-S5-C6 162°; C4-S5-C6-C7 -91°; C4-C11-C12-N13 -174°; C11-C12-N13-H36 -58° | 0.000 |
| 2 | C1-C2-C4-S5 -47°; C2-C4-S5-C6 -46°; C4-S5-C6-C7 141°; C4-C11-C12-N13 -169°; C11-C12-N13-H36 -73°; hydrogen bond N10-H···O18 2.06 Å | 0.130 |
| 3 | C1-C2-C4-S5 -69°; C2-C4-S5-C6 -22°; C4-S5-C6-C7 118°; C4-C11-C12-N13 -172°; C11-C12-N13-H36 -71° | 0.170 |
| 4 | C1-C2-C4-S5 -59°; C2-C4-S5-C6 95°; C4-S5-C6-C7 -89°; C4-C11-C12-N13 -173°; C11-C12-N13-H36 169° | 0.177 |
| 5 | C1-C2-C4-S5 -55°; C2-C4-S5-C6 129°; C4-S5-C6-C7 -104°; C4-C11-C12-N13 -168°; C11-C12-N13-H36 -79° | 0.196 |

CC(C)[C@@]1(Sc2noc(Cl)n2)CC[C@@H]2[C@@H]1[C@H](CN)CC[C@@H]2/C=N/O

| conformer | shape | energy above the lowest (eV) |
| --- | --- | --- |
| 1 | C1-C2-C4-S5 -174°; C2-C4-S5-C6 81°; C4-S5-C6-N7 135°; C15-C16-C17-N18 172°; C16-C17-N18-H41 -70°; C13 on C14 equatorial; C4 on C15 equatorial; C17 on C16 equatorial; C22 on C21 axial | 0.000 |
| 2 | C1-C2-C4-S5 65°; C2-C4-S5-C6 172°; C4-S5-C6-N7 4°; C15-C16-C17-N18 174°; C16-C17-N18-H41 -165°; C13 on C14 equatorial; C4 on C15 equatorial; C17 on C16 equatorial; C22 on C21 axial | 0.010 |
| 3 | C1-C2-C4-S5 69°; C2-C4-S5-C6 -171°; C4-S5-C6-N7 144°; C15-C16-C17-N18 176°; C16-C17-N18-H41 -155°; C13 on C14 equatorial; C4 on C15 equatorial; C17 on C16 equatorial; C22 on C21 axial | 0.047 |
| 4 | C1-C2-C4-S5 65°; C2-C4-S5-C6 71°; C4-S5-C6-N7 -139°; C15-C16-C17-N18 -71°; C16-C17-N18-H41 -80°; C13 on C14 equatorial; C4 on C15 equatorial; C17 on C16 equatorial; C22 on C21 axial | 0.057 |
| 5 | C1-C2-C4-S5 72°; C2-C4-S5-C6 -173°; C4-S5-C6-N7 142°; C15-C16-C17-N18 -72°; C16-C17-N18-H41 -76°; C13 on C14 equatorial; C4 on C15 equatorial; C17 on C16 equatorial; C22 on C21 axial | 0.057 |

CC(C)[C@@]1(Sc2noc(Cl)n2)CC[C@H]2[C@@H]1[C@@H](CN)CC[C@@H]2/C=N/O

| conformer | shape | energy above the lowest (eV) |
| --- | --- | --- |
| 1 | C1-C2-C4-S5 -70°; C2-C4-S5-C6 111°; C4-S5-C6-N7 124°; C15-C16-C17-N18 -167°; C16-C17-N18-H41 56°; C13 on C14 equatorial; C4 on C15 axial; C17 on C16 equatorial; C22 on C21 equatorial | 0.000 |
| 2 | C1-C2-C4-S5 -69°; C2-C4-S5-C6 85°; C4-S5-C6-N7 -125°; C15-C16-C17-N18 -167°; C16-C17-N18-H41 -173°; C13 on C14 equatorial; C4 on C15 axial; C17 on C16 equatorial; C22 on C21 equatorial | 0.006 |
| 3 | C1-C2-C4-S5 -59°; C2-C4-S5-C6 72°; C4-S5-C6-N7 -141°; C15-C16-C17-N18 -169°; C16-C17-N18-H41 163°; C13 on C14 equatorial; C4 on C15 axial; C17 on C16 equatorial; C22 on C21 equatorial | 0.013 |
| 4 | C1-C2-C4-S5 -180°; C2-C4-S5-C6 -50°; C4-S5-C6-N7 -134°; C15-C16-C17-N18 -164°; C16-C17-N18-H41 -174°; C13 on C14 equatorial; C4 on C15 axial; C17 on C16 equatorial; C22 on C21 equatorial | 0.021 |
| 5 | C1-C2-C4-S5 -179°; C2-C4-S5-C6 82°; C4-S5-C6-N7 69°; C15-C16-C17-N18 -66°; C16-C17-N18-H41 74°; C13 on C14 equatorial; C4 on C15 axial; C17 on C16 equatorial; C22 on C21 equatorial | 0.074 |

CC(C)[C@@]1(Sc2noc(Cl)n2)CC[C@H]2[C@@H]1[C@H](CN)CC[C@H]2/C=N\O

| conformer | shape | energy above the lowest (eV) |
| --- | --- | --- |
| 1 | C1-C2-C4-S5 178°; C2-C4-S5-C6 46°; C4-S5-C6-N7 -129°; C15-C16-C17-N18 -63°; C16-C17-N18-H41 164°; C13 on C14 axial; C4 on C15 equatorial; C17 on C16 equatorial; C22 on C21 equatorial | 0.000 |
| 2 | C1-C2-C4-S5 55°; C2-C4-S5-C6 62°; C4-S5-C6-N7 -127°; C15-C16-C17-N18 165°; C16-C17-N18-H41 54°; C13 on C14 axial; C4 on C15 equatorial; C17 on C16 equatorial; C22 on C21 equatorial | 0.083 |
| 3 | C1-C2-C4-S5 54°; C2-C4-S5-C6 62°; C4-S5-C6-N7 70°; C15-C16-C17-N18 173°; C16-C17-N18-H41 -163°; C13 on C14 axial; C4 on C15 equatorial; C17 on C16 equatorial; C22 on C21 equatorial | 0.119 |
| 4 | C1-C2-C4-S5 -178°; C2-C4-S5-C6 -39°; C4-S5-C6-N7 151°; C15-C16-C17-N18 -53°; C16-C17-N18-H41 74°; C13 on C14 axial; C4 on C15 equatorial; C17 on C16 equatorial; C22 on C21 equatorial | 0.128 |
| 5 | C1-C2-C4-S5 -58°; C2-C4-S5-C6 85°; C4-S5-C6-N7 72°; C15-C16-C17-N18 160°; C16-C17-N18-H41 56° | 0.155 |

CC(C)[C@@]1([N+](=O)[O-])C[C@]1(CCC=O)S(C)(=O)=O

| conformer | shape | energy above the lowest (eV) |
| --- | --- | --- |
| 1 | C1-C2-C4-N5 -53°; C2-C4-N5-O6 -74°; C8-C9-C10-C11 -59°; C9-C10-C11-C12 180°; C10-C11-C12-O13 0° | 0.000 |
| 2 | C1-C2-C4-N5 63°; C2-C4-N5-O6 97°; C8-C9-C10-C11 -20°; C9-C10-C11-C12 -59°; C10-C11-C12-O13 126° | 0.100 |
| 3 | C1-C2-C4-N5 -142°; C2-C4-N5-O6 100°; C8-C9-C10-C11 -68°; C9-C10-C11-C12 86°; C10-C11-C12-O13 2° | 0.135 |
| 4 | C1-C2-C4-N5 -150°; C2-C4-N5-O6 103°; C8-C9-C10-C11 -49°; C9-C10-C11-C12 -178°; C10-C11-C12-O13 -1° | 0.138 |
| 5 | C1-C2-C4-N5 -145°; C2-C4-N5-O6 -75°; C8-C9-C10-C11 -59°; C9-C10-C11-C12 175°; C10-C11-C12-O13 -2° | 0.149 |

CC(C)C1([Si](C)(C)C)CCCC1

| conformer | shape | energy above the lowest (eV) |
| --- | --- | --- |
| 1 | C1-C2-C4-Si5 -175°; C2-C4-Si5-C6 77° | 0.000 |
| 2 | C1-C2-C4-Si5 -54°; C2-C4-Si5-C6 71° | 0.022 |
| 3 | C1-C2-C4-Si5 64°; C2-C4-Si5-C6 57° | 0.030 |
| 4 | C1-C2-C4-Si5 56°; C2-C4-Si5-C6 -88° | 0.061 |